Torsional profiles, computed (gas phase, the rest relaxed at each angle, atoms numbered as in the SMILES, hydrogens last, ±0.004 eV):

CO[P@@H]C:

| C1-O2-P3-C4 angle (degrees) | relative energy (eV) |
| --- | --- |
| 0 | 0.187 |
| 30 | 0.226 |
| 60 | 0.119 |
| 90 | 0.058 |
| 120 | 0.053 |
| 150 | 0.039 |
| 180 | 0.040 |
| 210 | 0.086 |
| 240 | 0.134 |
| 270 | 0.075 |
| 300 | 0.000 |
| 330 | 0.045 |

C=CC1=CC(=O)C=CC1=O:

| C1-C2-C3-C4 angle (degrees) | relative energy (eV) |
| --- | --- |
| 0 | 0.005 |
| 30 | 0.001 |
| 60 | 0.068 |
| 90 | 0.182 |
| 120 | 0.152 |
| 150 | 0.039 |
| 180 | 0.000 |
| 210 | 0.039 |
| 240 | 0.152 |
| 270 | 0.182 |
| 300 | 0.068 |
| 330 | 0.001 |